## Bonds broken and formed, calculated (isolated molecules, 298.15 K, bond dissociation enthalpies in kcal/mol, machine-learned potential, ±0.5 kcal/mol)

NC(=O)c1ccsc1 + hydrogen sulfide (S) → NS + O=Cc1ccsc1
Broken: N-C in NC(=O)c1ccsc1 97.8, S-H in hydrogen sulfide (S) 90.9
Formed: N-S in NS 66.6, C-H in O=Cc1ccsc1 90.8
ΔH = 188.7 - 157.4 = 31.3 kcal/mol

NCc1ccsc1 + hydrogen bromide (Br) → NCBr + thiophene (c1ccsc1)
Broken: C-C in NCc1ccsc1 97.9, Br-H in hydrogen bromide (Br) 87.2
Formed: C-Br in NCBr 68.1, C-H in thiophene (c1ccsc1) 115.5
ΔH = 185.1 - 183.6 = 1.5 kcal/mol

NCc1cscc1Br + hydrogen peroxide (OO) → OCc1cscc1Br + hydroxylamine (NO)
Broken: C-N in NCc1cscc1Br 74.4, O-O in hydrogen peroxide (OO) 50.1
Formed: C-O in OCc1cscc1Br 82.1, N-O in hydroxylamine (NO) 63.6
ΔH = 124.5 - 145.7 = -21.2 kcal/mol